Calculated enthalpies of homolysis of CC(=O)c1cc([N+](=O)[O-])n[nH]1 (isolated molecules, 298.15 K, ±0.5 kcal/mol):

bond: radicals formed | enthalpy of homolysis (kcal/mol)
- C-C: methyl radical, [CH3] + O=[C]c1cc([N+](=O)[O-])n[nH]1 | 89.5
- C-C: acetyl radical, C[C]=O + O=[N+]([O-])c1c[c][nH]n1 | 106.7
- C-H: [CH2]C(=O)c1cc([N+](=O)[O-])n[nH]1 + hydrogen atom, [H] | 96.2
- C-H: CC(=O)c1[c]c([N+](=O)[O-])n[nH]1 + hydrogen atom, [H] | 123.0
- N-H: CC(=O)C1=CC([N+](=O)[O-])=N[N]1 + hydrogen atom, [H] | 115.4
- C-N: CC(=O)c1c[c]n[nH]1 + O=[N+][O-] | 73.6